Computed geometry and vibrations (isolated molecules, Å, at the energy minimum)

CC(=O)O[C@@H]1CCCC[C@H]1C(=O)O, C9H14O4

27
C9H14O4
H 0.6029 -1.0768 2.2696
O -0.9644 0.5532 -1.1050
H 1.2075 -2.4961 1.4227
H -2.0763 -3.4539 0.2538
C -2.6173 1.7134 -2.2955
C -0.0992 0.3711 0.0321
H 3.0529 -0.9059 1.9735
H -0.6071 0.7657 0.9121
H 3.1355 1.2953 0.7806
H 2.8806 -1.1054 0.2375
C -1.7069 1.6785 -1.1049
C 2.1836 0.7960 0.9614
C 1.0621 -1.4191 1.3381
H -3.1991 2.6275 -2.2764
O -1.2225 -3.0809 -0.0002
H -2.0289 1.6608 -3.2092
O -1.6335 2.5277 -0.2555
C 1.2205 1.0864 -0.1856
H 0.5120 -1.5303 -0.7442
H 1.6505 0.7392 -1.1293
C 2.3918 -0.7045 1.1300
O -2.1551 -1.3238 1.0289
H -3.2759 0.8477 -2.2741
H 1.7780 1.2117 1.8879
H 1.0320 2.1552 -0.2766
C -1.2196 -1.8079 0.4483
C 0.0959 -1.1248 0.1803

Vibrational wavenumbers, cm⁻¹: 34, 48, 56, 79, 98, 126, 161, 216, 266, 286, 313, 332, 412, 449, 467, 509, 548, 609, 610, 655, 671, 754, 811, 853, 865, 907, 929, 932, 977, 1002, 1038, 1065, 1072, 1086, 1090, 1125, 1137, 1158, 1188, 1248, 1266, 1281, 1284, 1306, 1325, 1356, 1370, 1380, 1383, 1390, 1402, 1416, 1442, 1481, 1488, 1493, 1494, 1501, 1511, 1801, 1816, 3026, 3029, 3033, 3035, 3064, 3066, 3085, 3089, 3090, 3096, 3108, 3141, 3182, 3766
Zero-point energy: 143.2 kcal/mol
Entropy at 298.15 K (vibrations below 60 cm^-1 counted as 60): 479.2 J/(mol K)
Rotational constants (GHz): 0.967, 0.675, 0.450

CC(=O)C[C@@H](Br)c1ccc([N+](=O)[O-])cc1, C10H10BrNO3

25
C10H10BrNO3
H -2.0513 0.0719 1.5324
O 3.3944 -3.4692 0.0732
O -0.2425 1.8009 1.9764
H -0.1463 -1.0733 2.1532
Br -3.4802 -0.5330 -0.3887
H 1.8583 -2.4429 1.5837
H -1.4124 1.6871 -0.9834
C -1.6654 1.5992 0.0743
H 0.5280 3.3549 -0.5193
H -0.8533 4.2399 0.1054
H -0.9471 -0.5357 -2.0171
N 2.7429 -3.0083 -0.8517
C -0.6756 -0.7158 0.1074
C 1.5539 -2.2139 -0.5175
C -1.8521 0.1448 0.4688
O 3.0084 -3.1578 -2.0353
C -0.0448 3.5645 0.3850
C 0.7917 -1.6867 -1.5499
H 0.5968 4.0298 1.1260
C -0.3266 -0.9354 -1.2267
C -0.6015 2.2761 0.9221
C 1.2347 -2.0163 0.8147
H 1.0761 -1.8726 -2.5732
H -2.5967 2.1519 0.2196
C 0.1107 -1.2597 1.1205

Vibrational wavenumbers, cm⁻¹: 24, 32, 50, 57, 86, 113, 125, 139, 169, 225, 242, 299, 322, 393, 415, 452, 478, 521, 533, 581, 636, 642, 696, 724, 774, 783, 846, 848, 865, 874, 894, 969, 985, 996, 1035, 1049, 1091, 1123, 1134, 1173, 1199, 1207, 1213, 1240, 1316, 1341, 1355, 1384, 1388, 1402, 1452, 1458, 1472, 1485, 1534, 1587, 1650, 1656, 1774, 3043, 3048, 3094, 3115, 3144, 3167, 3190, 3204, 3236, 3238
Zero-point energy: 117.2 kcal/mol
Entropy at 298.15 K (vibrations below 60 cm^-1 counted as 60): 521.1 J/(mol K)
Rotational constants (GHz): 0.623, 0.252, 0.203

CC(=O)CC/C(O)=C/C1CC1, C9H14O2

25
C9H14O2
H -1.1804 2.2627 -3.4909
C 0.3906 -1.9353 0.7987
C -0.7920 2.9210 -2.7278
H 0.8793 -3.7457 2.9838
H 1.1819 3.7817 -2.1714
C -0.6482 0.1934 -0.1515
H 1.0503 -2.4371 4.1745
C 1.1436 -2.6972 3.1253
O -0.6056 -1.1233 2.8176
H 0.4872 -2.9961 0.5531
O -0.8646 0.9185 0.9831
C -0.3842 0.8168 -1.3059
C -0.7290 -1.2990 -0.0287
H -0.9775 0.3034 1.7227
H -1.2918 3.8744 -2.6505
H -1.6928 -1.5777 0.4060
C 0.2266 -1.8414 2.2967
C 0.6799 2.8656 -2.4423
H 1.3560 -1.4853 0.5485
H -0.6933 -1.7171 -1.0330
H 2.1747 -2.5771 2.7949
H -0.4542 2.8389 -0.5454
H -0.2339 0.2062 -2.1874
C -0.2986 2.2790 -1.4551
H 1.2762 2.1706 -3.0152

Vibrational wavenumbers, cm⁻¹: 30, 51, 65, 100, 110, 117, 195, 218, 246, 320, 370, 423, 452, 473, 546, 599, 643, 682, 768, 780, 802, 827, 830, 880, 906, 915, 939, 976, 1009, 1036, 1048, 1070, 1081, 1141, 1162, 1193, 1206, 1218, 1223, 1243, 1257, 1333, 1371, 1386, 1404, 1411, 1450, 1452, 1473, 1473, 1477, 1487, 1515, 1756, 1767, 3029, 3036, 3047, 3070, 3107, 3118, 3140, 3145, 3168, 3170, 3195, 3226, 3240, 3657
Zero-point energy: 134.7 kcal/mol
Entropy at 298.15 K (vibrations below 60 cm^-1 counted as 60): 459.6 J/(mol K)
Rotational constants (GHz): 3.107, 0.430, 0.418

CC(=O)CC/C(O)=C\C1CC1, C9H14O2

25
C9H14O2
H 1.9536 1.4695 -1.1770
C 2.2745 2.4794 1.3933
H 4.0194 1.5682 0.3678
H -1.9192 -1.3745 1.0509
H -1.7504 0.1791 0.2793
O -1.8825 -1.7265 -2.0630
C -0.0294 -1.1196 0.0160
H 2.0088 2.7847 2.3938
C -2.3733 -1.3756 -1.0074
C 1.9469 1.0686 0.9704
C 3.3770 1.4746 1.2306
O 0.4248 -0.2063 -2.1922
C -3.8594 -1.4247 -0.7854
H -0.2720 -0.8634 -2.3322
H 2.1805 3.2484 0.6411
H -4.3705 -1.6205 -1.7222
H 1.4962 0.4534 1.7355
H -4.0865 -2.2191 -0.0733
H 3.8582 1.0977 2.1202
C 0.6771 -0.1202 -0.8516
H -4.2102 -0.4903 -0.3487
H 0.4096 -1.0981 1.0095
H 0.1410 -2.1214 -0.3864
C 1.5226 0.8229 -0.4199
C -1.5367 -0.8862 0.1509

Vibrational wavenumbers, cm⁻¹: 20, 43, 57, 98, 113, 147, 192, 220, 242, 318, 410, 433, 452, 479, 485, 580, 641, 649, 752, 776, 799, 817, 857, 880, 904, 917, 941, 980, 1004, 1044, 1050, 1072, 1080, 1124, 1168, 1198, 1204, 1218, 1223, 1240, 1283, 1309, 1366, 1385, 1388, 1409, 1451, 1473, 1473, 1477, 1485, 1487, 1514, 1754, 1767, 3029, 3044, 3047, 3070, 3118, 3127, 3142, 3147, 3151, 3168, 3178, 3228, 3242, 3668
Zero-point energy: 134.7 kcal/mol
Entropy at 298.15 K (vibrations below 60 cm^-1 counted as 60): 459.0 J/(mol K)
Rotational constants (GHz): 2.671, 0.464, 0.425

CCN1C[C@@H](CB(O)O)[C@@](S)(C(=O)OC)S1, C8H16BNO4S2

32
C8H16BNO4S2
H -1.8678 2.1592 1.1068
C 0.5662 -0.1616 0.0285
S 0.0754 -1.5865 -1.0571
N -1.4296 -0.9441 -1.5343
H -0.6285 0.6175 -2.7580
H -2.3634 0.2976 -2.8883
C -1.0277 1.5053 1.3559
H -0.5407 1.4784 -0.7180
H -0.1619 -1.5713 -3.8840
H -1.1345 -0.5076 -4.8990
H 3.2946 -2.9961 1.8863
H 2.8610 -0.0773 -0.6069
H -2.1386 -0.8370 0.4218
O 0.3263 3.6398 1.3284
C -0.7011 0.7365 0.0683
S 1.9299 0.8824 -0.5883
H -1.3707 0.8089 2.1189
O 2.0304 -1.6405 1.0991
O 0.4588 -0.7288 2.4033
B 0.1393 2.4199 1.9079
H 1.6565 -3.0240 2.5993
C -1.3841 -0.1745 -2.7911
C -1.8646 -0.1546 -0.3848
O 0.9512 2.0579 2.9398
C 0.9831 -0.8388 1.3215
H -2.7345 0.4441 -0.6555
C -1.1313 -1.0837 -3.9749
H 1.0805 4.0961 1.7080
C 2.4653 -2.3947 2.2387
H 2.7842 -1.7237 3.0314
H -1.9008 -1.8511 -4.0349
H 0.7769 1.1523 3.2112

Vibrational wavenumbers, cm⁻¹: 30, 53, 64, 76, 83, 102, 112, 131, 153, 163, 182, 212, 224, 238, 244, 280, 291, 329, 360, 380, 390, 395, 427, 440, 480, 530, 571, 620, 661, 670, 677, 709, 771, 813, 818, 827, 844, 883, 896, 929, 977, 1015, 1037, 1048, 1061, 1072, 1087, 1109, 1137, 1148, 1185, 1187, 1206, 1225, 1253, 1279, 1293, 1317, 1327, 1369, 1390, 1393, 1402, 1420, 1444, 1474, 1479, 1488, 1494, 1498, 1501, 1507, 1516, 1773, 2713, 3004, 3037, 3039, 3046, 3047, 3069, 3069, 3106, 3112, 3125, 3132, 3154, 3186, 3819, 3852
Zero-point energy: 159.7 kcal/mol
Entropy at 298.15 K (vibrations below 60 cm^-1 counted as 60): 575.6 J/(mol K)
Rotational constants (GHz): 0.557, 0.365, 0.282

CCN1C[C@@H](CB(O)O)[C@](S)(C(=O)OC)S1, C8H16BNO4S2

32
C8H16BNO4S2
C 1.0334 -3.1483 3.0544
H 2.8315 -1.4099 -0.6753
H 1.4996 1.9558 -0.8206
H 1.1521 -3.9208 2.3000
H 1.1169 1.4912 2.0309
C 0.8325 -1.4565 1.4649
H 2.2279 0.9113 0.3808
C -3.5940 1.8213 -1.5249
H -4.4274 2.4720 -1.2646
C 1.7133 0.9133 -0.5845
C -3.1095 1.0803 -0.2926
H 0.4499 -3.5104 3.8917
H -3.9252 0.4954 0.1292
H 2.0115 -2.8074 3.3815
B 2.7240 0.2783 -1.6202
H -2.8082 2.4422 -1.9528
H 3.7732 0.5184 -3.2218
S -1.6873 -0.9667 0.6280
O 0.2839 -2.0483 2.5172
O 1.8878 -1.7969 0.9779
H -3.9243 1.1149 -2.2845
H -0.7248 0.9199 -2.1241
S -0.1383 1.0322 2.1561
N -2.0332 0.1463 -0.6505
H 0.4990 -0.8358 -1.0172
C -0.7957 0.8499 -1.0386
C 0.4050 0.1078 -0.4726
C -0.0228 -0.3209 0.9404
H -0.8107 1.8651 -0.6270
O 3.1760 -0.9964 -1.4775
H -2.7717 1.7859 0.4777
O 3.1554 1.0166 -2.6813

Vibrational wavenumbers, cm⁻¹: 38, 44, 56, 86, 88, 101, 108, 116, 156, 160, 183, 202, 224, 232, 239, 241, 267, 311, 334, 350, 388, 403, 424, 451, 489, 528, 552, 617, 672, 679, 710, 761, 778, 808, 816, 838, 843, 905, 938, 953, 997, 1010, 1042, 1051, 1060, 1091, 1104, 1122, 1132, 1162, 1185, 1194, 1220, 1223, 1236, 1258, 1313, 1323, 1337, 1375, 1389, 1395, 1400, 1418, 1453, 1466, 1481, 1498, 1498, 1499, 1506, 1511, 1520, 1757, 2667, 2981, 3004, 3030, 3040, 3046, 3071, 3083, 3092, 3094, 3125, 3130, 3156, 3190, 3733, 3846
Zero-point energy: 159.5 kcal/mol
Entropy at 298.15 K (vibrations below 60 cm^-1 counted as 60): 580.1 J/(mol K)
Rotational constants (GHz): 0.447, 0.383, 0.248